## Calculated bonds broken and formed (gas phase, 298.15 K, bond dissociation enthalpies in kJ/mol, ±3 kJ/mol)

CC(=O)CC(=O)C(=O)COc1ccccc1 + Cl (hydrogen chloride) → O=C(CCl)C(=O)COc1ccccc1 + CC=O (acetaldehyde): ΔH 76.0 kJ/mol
  broken: C-C in CC(=O)CC(=O)C(=O)COc1ccccc1 323.8, Cl-H in Cl (hydrogen chloride) 431.1
  formed: C-Cl in O=C(CCl)C(=O)COc1ccccc1 306.0, C-H in CC=O (acetaldehyde) 372.9